## Calculated proton affinities (isolated molecules, 298.15 K, ±2 kJ/mol)

### COC(=O)C(C)C=O

ion formed: atom; proton affinity (kJ/mol)
COC(=[OH+])C(C)C=O: O; 855

### COC(=O)C(C=O)CS(C)=O

COC(=O)C(C=O)CS(C)=[OH+]: O; 930

### COC(=O)CC(C=O)c1ccco1

COC(=[OH+])CC(C=O)c1ccco1: O; 889

### COC(C=O)Cc1ccc(F)cc1

C[OH+]C(C=O)Cc1ccc(F)cc1: O; 830
COC(C=[OH+])Cc1ccc(F)cc1: O; 826

### COCC(C=O)CC(=O)O

COCC(C=O)CC(O)=[OH+]: O; 878
C[OH+]CC(C=O)CC(=O)O: O; 872

### COCCC(C)C=O

C[OH+]CCC(C)C=O: O; 894

### COCCC(C=O)COC

COCC(C=O)CC[OH+]C: O; 909
COCCC(C=[OH+])COC: O; 902
COCCC(C=O)C[OH+]C: O; 899

### COc1ccc(C(C=O)CC2CCC2)cc1

COc1ccc(C(C=[OH+])CC2CCC2)cc1: O; 843
C[OH+]c1ccc(C(C=O)CC2CCC2)cc1: O; 790

### COc1ccc(C(C=O)CCCO)cc1

COc1ccc(C(C=[OH+])CCCO)cc1: O; 888
C[OH+]c1ccc(C(C=O)CCCO)cc1: O; 793

### COc1ccc(CC(C=O)C(C)(C)C)cc1

COc1ccc(CC(C=[OH+])C(C)(C)C)cc1: O; 857
C[OH+]c1ccc(CC(C=O)C(C)(C)C)cc1: O; 801

### COc1ccc(CC(C=O)S(C)=O)cc1

COc1ccc(CC(C=O)S(C)=[OH+])cc1: O; 915
C[OH+]c1ccc(CC(C=O)S(C)=O)cc1: O; 788

### CP(C)C(C=O)CS(C)(=O)=O

C[PH+](C)C(C=O)CS(C)(=O)=O: P; 947
CP(C)C(C=[OH+])CS(C)(=O)=O: O; 865
CP(C)C(C=O)CS(C)(=O)=[OH+]: O; 865